Calculated conformers (gas phase, atoms numbered as in the SMILES, hydrogens last, ±0.4 kJ/mol)

COc1nsc(CO[C@@H]2N[C@@H]3C[C@H](C)CC[C@@]32OC)c1O:

conformer: shape, energy above the lowest (kJ/mol)
1: C1-O2-C3-N4 -1°; S5-C6-C7-O8 107°; C6-C7-O8-C9 119°; C7-O8-C9-N10 -58°; C16-C17-O18-C19 -59°; hydrogen bond O21-H···N10 1.78 Å, 0.00
2: C1-O2-C3-N4 -1°; S5-C6-C7-O8 74°; C6-C7-O8-C9 79°; C7-O8-C9-N10 -74°; C16-C17-O18-C19 -70°, 14.23
3: C1-O2-C3-N4 1°; S5-C6-C7-O8 -77°; C6-C7-O8-C9 -64°; C7-O8-C9-N10 -157°; C16-C17-O18-C19 60°, 14.43
4: C1-O2-C3-N4 1°; S5-C6-C7-O8 -75°; C6-C7-O8-C9 -70°; C7-O8-C9-N10 -160°; C16-C17-O18-C19 164°, 17.55
5: C1-O2-C3-N4 0°; S5-C6-C7-O8 -162°; C6-C7-O8-C9 -179°; C7-O8-C9-N10 -68°; C16-C17-O18-C19 -60°; hydrogen bond O21-H···O8 1.91 Å, 18.77

COc1nsc(CO[C@@H]2N[C@H]3C[C@@H](C)CC[C@@]32OC)c1O:

1: C1-O2-C3-N4 0°; S5-C6-C7-O8 -73°; C6-C7-O8-C9 -73°; C7-O8-C9-N10 -156°; C16-C17-O18-C19 -66°; N10 on C11 equatorial; C14 on C13 equatorial; O18 on C17 axial; C9 on C17 equatorial, 0.00
2: C1-O2-C3-N4 -1°; S5-C6-C7-O8 23°; C6-C7-O8-C9 -175°; C7-O8-C9-N10 -66°; C16-C17-O18-C19 -65°; N10 on C11 equatorial; C14 on C13 equatorial; O18 on C17 axial; C9 on C17 equatorial, 3.02

COc1nsc(CO[C@@H]2N[C@H]3C[C@@H](C)CC[C@]32OC)c1O:

1: C1-O2-C3-N4 -1°; S5-C6-C7-O8 -122°; C6-C7-O8-C9 -161°; C7-O8-C9-N10 -170°; C16-C17-O18-C19 -72°; hydrogen bond O21-H···O18 1.83 Å, 0.00
2: C1-O2-C3-N4 -1°; S5-C6-C7-O8 75°; C6-C7-O8-C9 61°; C7-O8-C9-N10 -93°; C16-C17-O18-C19 59°, 10.73
3: C1-O2-C3-N4 0°; S5-C6-C7-O8 77°; C6-C7-O8-C9 72°; C7-O8-C9-N10 -174°; C16-C17-O18-C19 -74°, 13.03
4: C1-O2-C3-N4 0°; S5-C6-C7-O8 -55°; C6-C7-O8-C9 176°; C7-O8-C9-N10 -175°; C16-C17-O18-C19 -74°, 16.98
5: C1-O2-C3-N4 0°; S5-C6-C7-O8 58°; C6-C7-O8-C9 69°; C7-O8-C9-N10 -149°; C16-C17-O18-C19 54°, 17.09

COc1nsc(NCc2cnsn2)n1:

1: C1-O2-C3-N4 -1°; S5-C6-N7-C8 -169°; C6-N7-C8-C9 74°; N7-C8-C9-C10 -90°, 0.00
2: C1-O2-C3-N4 1°; S5-C6-N7-C8 -168°; C6-N7-C8-C9 72°; N7-C8-C9-C10 -94°, 0.01
3: C1-O2-C3-N4 -1°; S5-C6-N7-C8 11°; C6-N7-C8-C9 71°; N7-C8-C9-C10 11°, 7.39

COc1nsc(Oc2cccc(C(C)(C)C)c2)n1:

1: C1-O2-C3-N4 -1°; S5-C6-O7-C8 1°; C6-O7-C8-C9 -108°; C11-C12-C13-C14 -2°, 0.00
2: C1-O2-C3-N4 0°; S5-C6-O7-C8 0°; C6-O7-C8-C9 97°; C11-C12-C13-C14 1°, 0.12
3: C1-O2-C3-N4 0°; S5-C6-O7-C8 1°; C6-O7-C8-C9 -85°; C11-C12-C13-C14 180°, 0.50
4: C1-O2-C3-N4 1°; S5-C6-O7-C8 -175°; C6-O7-C8-C9 49°; C11-C12-C13-C14 -1°, 2.18
5: C1-O2-C3-N4 178°; S5-C6-O7-C8 0°; C6-O7-C8-C9 99°; C11-C12-C13-C14 1°, 7.51

COc1nsc(Oc2nc(NC(C)=O)cc3ccccc23)n1:

1: C1-O2-C3-N4 0°; S5-C6-O7-C8 1°; C6-O7-C8-N9 0°; N9-C10-N11-C12 -179°; C10-N11-C12-C13 178°, 0.00
2: C1-O2-C3-N4 -179°; S5-C6-O7-C8 0°; C6-O7-C8-N9 0°; N9-C10-N11-C12 -179°; C10-N11-C12-C13 178°, 7.51
3: C1-O2-C3-N4 0°; S5-C6-O7-C8 101°; C6-O7-C8-N9 -8°; N9-C10-N11-C12 -178°; C10-N11-C12-C13 177°, 21.41